**Proton affinities of OCC(O)CB(O)O (computed, isolated molecules, 298.15 K, ±0.02 eV)**

ion formed: atom; proton affinity (eV)
OCC([OH2+])CB(O)O: O; 8.899
OB(O)CC(O)C[OH2+]: O; 8.559